**Deprotonation enthalpies (calculated, isolated molecules, 298.15 K, ±2 kJ/mol)**

COC(=O)CSC(=O)CC(F)F:

| ion formed | atom | deprotonation enthalpy (kJ/mol) |
| --- | --- | --- |
| COC(=O)CSC(=O)[CH-]C(F)F | C | 1434.1 |
| COC(=O)[CH-]SC(=O)CC(F)F | C | 1460.8 |

COC(=O)CSC(=O)COC(F)(F)F:

| ion formed | atom | deprotonation enthalpy (kJ/mol) |
| --- | --- | --- |
| COC(=O)CSC(=O)[CH-]OC(F)(F)F | C | 1437.5 |
| COC(=O)[CH-]SC(=O)COC(F)(F)F | C | 1458.3 |